Geometry, computed (gas phase, Å, at the energy minimum)

COB(O)Cn1nc(CO)c(F)c1[N+](=O)[O-], C6H9BFN3O5:

Rotational constants (GHz): 0.674, 0.349, 0.236

25
C6H9BFN3O5
O -0.88 -2.94 1.43
N -0.00 -0.25 -3.27
C -0.96 -3.36 2.79
C 0.71 1.76 -1.90
O 0.06 4.14 0.33
H -1.41 -4.35 2.79
H -1.58 -2.68 3.37
N 0.03 -0.03 -0.80
C -0.44 -1.36 -0.40
O -0.12 -0.83 2.15
H 0.19 -2.10 -0.90
C 0.24 0.47 -2.05
F 1.03 2.61 -2.85
O 0.39 0.30 -4.29
N 0.35 0.89 0.11
H 0.03 -3.41 3.23
O -0.57 -1.33 -3.21
C 0.76 1.99 -0.53
C 1.14 3.23 0.21
H 1.53 2.94 1.19
H 0.14 0.02 1.77
H -1.43 -1.51 -0.81
H 1.92 3.75 -0.33
B -0.46 -1.68 1.16
H -0.63 3.72 0.83

O=C(Cc1ccccc1)c1cccc([N+](=O)[O-])c1, C14H11NO3:

Rotational constants (GHz): 0.572, 0.322, 0.239

29
C14H11NO3
C -0.34 -2.72 1.87
H 3.23 3.09 -0.51
C 1.13 3.30 -0.99
C -0.10 1.22 -1.19
C -0.06 2.61 -1.23
C 2.29 2.59 -0.71
H 1.09 -0.57 -0.86
O 4.47 1.09 -0.13
C -1.48 -0.97 -1.32
H -0.69 -1.45 -1.90
C -2.14 -1.23 2.42
H -0.97 3.15 -1.45
H -1.12 -2.46 3.85
H 1.15 4.37 -1.02
C -0.43 -2.34 0.54
C 2.23 1.21 -0.68
O -2.39 1.19 -1.73
C -1.37 -1.40 0.13
H -2.44 -1.27 -1.74
C -2.23 -0.84 1.08
N 3.46 0.45 -0.38
H -2.81 -0.79 3.14
O 3.38 -0.77 -0.40
H 0.40 -3.45 2.17
H 0.24 -2.77 -0.19
C 1.06 0.51 -0.91
C -1.41 0.53 -1.45
C -1.19 -2.16 2.81
H -2.97 -0.12 0.78

CP(C)[C@H]1CCC=C[C@@H]1Cc1ccccc1, C15H21P:

Rotational constants (GHz): 0.730, 0.334, 0.283

37
C15H21P
C -1.91 -1.24 1.61
H 1.23 3.08 1.64
C 0.78 -1.93 1.14
C -1.16 -0.42 0.59
H -1.48 0.62 0.72
C -0.01 1.92 -3.76
C -1.58 -0.83 -0.84
C -1.05 0.11 -1.88
C 0.00 -0.25 -2.72
H 3.03 -0.40 2.48
H 1.24 2.15 0.11
H -2.98 -1.09 1.65
C -1.07 2.30 -2.93
H 1.87 -2.00 1.21
H 0.30 -3.48 2.56
H 0.60 -1.93 3.30
H 0.39 2.62 -4.48
H -1.23 -1.84 -1.04
C 0.13 -2.41 2.43
C -1.34 -2.12 2.44
H -2.67 -0.85 -0.88
H -2.40 1.70 -1.36
C 0.52 0.64 -3.65
H 1.34 0.34 -4.29
H -1.96 -2.65 3.15
C -1.58 1.40 -2.00
H 0.47 -2.59 0.33
H -1.49 3.29 -3.01
H 3.20 1.35 2.46
C 2.72 0.50 1.97
C 0.36 -0.50 0.80
H 3.06 0.47 0.93
P 0.90 0.72 2.09
H 0.86 -0.20 -0.13
H 0.42 -1.25 -2.64
C 0.76 2.26 1.09
H -0.29 2.53 0.94